## Torsional profiles of CC(=O)O[C@@H]1C=N1, computed (gas phase, the rest relaxed at each angle, atoms numbered as in the SMILES, hydrogens last, from a machine-learned potential, ±0.004 eV)

C1-C2-O4-C5 angle (degrees),energy (eV)
-150,0.138
-120,0.346
-90,0.524
-60,0.484
-30,0.370
0,0.323
30,0.368
60,0.492
90,0.546
120,0.401
150,0.056
180,0.038